Electron affinities of radicals (computed, isolated molecules, 298.15 K, from a machine-learned potential, ±0.4 kcal/mol):

| radical | anion | electron affinity (kcal/mol) |
| --- | --- | --- |
| N[N]C1CCCCO1 | N[N-]C1CCCCO1 | 11.0 |
| N#Cc1ccnc([S])c1 | N#Cc1ccnc([S-])c1 | 72.9 |
| [O]C=CC(=O)CF | O=C(C=C[O-])CF | 71.9 |
| O=C([CH]F)C=CO | O=C(C=CO)[CH-]F | 51.1 |